## Computed tautomeric equilibria (isolated molecules, 298.15 K, ±0.4 kcal/mol)

tautomer A	tautomer B	ΔH (A to B) (kcal/mol)	ΔG (A to B) (kcal/mol)	B at equilibrium (%)
CS(=O)(=O)C1NC1=CO	CS(=O)(=O)C1NC1C=O	-20.2	-20.1	>99
CS(=O)C1NC1=[N+]([O-])O	CS(=O)C1NC1[N+](=O)[O-]	-29.9	-29.5	>99
C[Si](C)(C)C1NC1C(=N)O	C[Si](C)(C)C1NC1C(N)=O	-13.0	-13.2	>99
C[Si](C)(C)C1NC1=C(N)O	C[Si](C)(C)C1NC1C(N)=O	-38.3	-37.9	>99
OC(O)=C1NC1Cl	O=C(O)C1NC1Cl	-40.3	-38.9	>99
OC(O)=C1NC1S	O=C(O)C1NC1S	-39.0	-37.6	>99
OC(O)=CC1NC1c1cccs1	O=C(O)CC1NC1c1cccs1	-19.0	-19.1	>99
OC=C1NC1C1CCC1	O=CC1NC1C1CCC1	-21.6	-21.1	>99
OC=C1NC1Cl	O=CC1NC1Cl	-20.7	-20.2	>99